## Calculated bonds broken and formed (gas phase, 298.15 K, bond dissociation enthalpies in kcal/mol, ±0.5 kcal/mol)

CCCNC(=O)CCO + hydrogen ([H][H]) → CCCN + O=CCCO: ΔH 13.1 kcal/mol
  broken: N-C in CCCNC(=O)CCO 98.4, H-H in hydrogen ([H][H]) 104.1
  formed: N-H in CCCN 99.4, C-H in O=CCCO 90.0

NCCC(=O)CC1CC1 + hydrogen fluoride (F) → fluoromethylcyclopropane (FCC1CC1) + NCCC=O: ΔH 17.5 kcal/mol
  broken: C-C in NCCC(=O)CC1CC1 81.1, F-H in hydrogen fluoride (F) 136.3
  formed: C-F in fluoromethylcyclopropane (FCC1CC1) 110.3, C-H in NCCC=O 89.6

CCC1CCSN1 + methane (C) → ethane (CC) + CC1CCSN1: ΔH 2.6 kcal/mol
  broken: C-C in CCC1CCSN1 90.5, C-H in methane (C) 104.7
  formed: C-C in ethane (CC) 90.0, C-H in CC1CCSN1 102.6

CCCC=CC[N+](=O)[O-] + hydrogen ([H][H]) → CC=CC[N+](=O)[O-] + ethane (CC): ΔH -10.0 kcal/mol
  broken: C-C in CCCC=CC[N+](=O)[O-] 74.7, H-H in hydrogen ([H][H]) 104.1
  formed: C-H in CC=CC[N+](=O)[O-] 87.8, C-H in ethane (CC) 101.0

O=C(S)CC1CC1 + methane (C) → ethylcyclopropane (CCC1CC1) + O=CS: ΔH 9.8 kcal/mol
  broken: C-C in O=C(S)CC1CC1 78.3, C-H in methane (C) 104.7
  formed: C-C in ethylcyclopropane (CCC1CC1) 86.7, C-H in O=CS 86.5

CC(=O)CCC[N+](=O)[O-] + hydrogen sulfide (S) → O=[N+]([O-])CS + 2-butanone (CCC(C)=O): ΔH 9.3 kcal/mol
  broken: C-C in CC(=O)CCC[N+](=O)[O-] 92.2, S-H in hydrogen sulfide (S) 90.9
  formed: C-S in O=[N+]([O-])CS 72.1, C-H in 2-butanone (CCC(C)=O) 101.7